## Electron affinities of radicals (calculated, isolated molecules, 298.15 K, from a machine-learned potential, ±0.6 kcal/mol)

{"radical": "CC(C)(C)c1c[nH]c2cc(C[O])ccc12", "anion": "CC(C)(C)c1c[nH]c2cc(C[O-])ccc12", "electron_affinity_kcal_per_mol": 48.9}
{"radical": "CC(C)(C)c1ccc2c(c1)[N]C=C2C1CC1", "anion": "CC(C)(C)c1ccc2c(C3CC3)c[n-]c2c1", "electron_affinity_kcal_per_mol": 52.3}
{"radical": "CC(C)(C)C1=C[N]c2cc(CO)ccc21", "anion": "CC(C)(C)c1c[n-]c2cc(CO)ccc12", "electron_affinity_kcal_per_mol": 59.3}
{"radical": "CC(C)(C)C1=C[N]c2cc(Cl)ccc21", "anion": "CC(C)(C)c1c[n-]c2cc(Cl)ccc12", "electron_affinity_kcal_per_mol": 60.7}
{"radical": "CC(C)(C)c1ccc2c(C([NH])=O)c[nH]c2c1", "anion": "CC(C)(C)c1ccc2c(C([NH-])=O)c[nH]c2c1", "electron_affinity_kcal_per_mol": 65.5}
{"radical": "CC(C)(C)C1=C[N]c2cc(C=O)ccc21", "anion": "CC(C)(C)c1c[n-]c2cc(C=O)ccc12", "electron_affinity_kcal_per_mol": 67.2}
{"radical": "CC(C)(C)c1ccc2c(c1)[N]C=C2C(N)=O", "anion": "CC(C)(C)c1ccc2c(C(N)=O)c[n-]c2c1", "electron_affinity_kcal_per_mol": 68.2}
{"radical": "CC(C)(C)c1ccc2c(c1)[N]C=C2C(F)(F)F", "anion": "CC(C)(C)c1ccc2c(C(F)(F)F)c[n-]c2c1", "electron_affinity_kcal_per_mol": 71.2}